## Computed reaction enthalpies from bond strengths (gas phase, 298.15 K, bond dissociation enthalpies in kJ/mol, from a machine-learned potential, ±1.7 kJ/mol)

C1COO1 + F → FC1COO1 + [H][H]
Broken: C-H in C1COO1 400.5, F-H in F 570.3
Formed: C-F in FC1COO1 489.7, H-H in [H][H] 435.4
ΔH = 970.8 - 925.1 = 45.7 kJ/mol